Conformers of CC(=O)NCO[C@@]1(O)C[C@@H](COC(N)=O)c2cncnc2N1, calculated (gas phase, atoms numbered as in the SMILES, hydrogens last, ±0.4 kJ/mol):

| conformer | shape | relative energy (kJ/mol) |
| --- | --- | --- |
| 1 | C1-C2-N4-C5 -175°; C2-N4-C5-O6 68°; N4-C5-O6-C7 -130°; C5-O6-C7-O8 43°; O6-C7-O8-H29 35°; hydrogen bond O8-H···O3 1.82 Å | 0.00 |
| 2 | C1-C2-N4-C5 -174°; C2-N4-C5-O6 72°; N4-C5-O6-C7 -141°; C5-O6-C7-O8 177°; O6-C7-O8-H29 -68°; hydrogen bond N22-H···O3 2.01 Å | 4.74 |
| 3 | C1-C2-N4-C5 -175°; C2-N4-C5-O6 92°; N4-C5-O6-C7 87°; C5-O6-C7-O8 -49°; O6-C7-O8-H29 -82° | 8.68 |
| 4 | C1-C2-N4-C5 -172°; C2-N4-C5-O6 89°; N4-C5-O6-C7 86°; C5-O6-C7-O8 -49°; O6-C7-O8-H29 -82° | 8.69 |
| 5 | C1-C2-N4-C5 -176°; C2-N4-C5-O6 92°; N4-C5-O6-C7 88°; C5-O6-C7-O8 -48°; O6-C7-O8-H29 -83° | 11.04 |